Conformers of O=Cc1cc(N(/C=N/O)c2ncno2)ncn1, calculated (gas phase, atoms numbered as in the SMILES, hydrogens last, ±0.4 kJ/mol)

conformer: shape | energy above the lowest (kJ/mol)
1: O1-C2-C3-C4 -1°; C4-C5-N6-C7 171°; C5-N6-C7-N8 142°; C7-N8-O9-H21 -180°; C5-N6-C10-N11 -30° | 0.00
2: O1-C2-C3-C4 1°; C4-C5-N6-C7 -46°; C5-N6-C7-N8 -7°; C7-N8-O9-H21 179°; C5-N6-C10-N11 158° | 1.43
3: O1-C2-C3-C4 0°; C4-C5-N6-C7 -136°; C5-N6-C7-N8 31°; C7-N8-O9-H21 -180°; C5-N6-C10-N11 6° | 6.36
4: O1-C2-C3-C4 -1°; C4-C5-N6-C7 128°; C5-N6-C7-N8 -23°; C7-N8-O9-H21 -180°; C5-N6-C10-N11 173° | 6.52
5: O1-C2-C3-C4 -1°; C4-C5-N6-C7 48°; C5-N6-C7-N8 9°; C7-N8-O9-H21 -179°; C5-N6-C10-N11 24° | 6.84